Computed positions (Å), relaxed positions (Å), forces (meV/Å, ±9) and work on the way back, half of force times distance (meV), distorted molecules. Atoms in the order of the SMILES, hydrogens last

Fc1ccc(CBC2CC2)cc1

atom x y z x0 y0 z0 Fx Fy Fz work
F1 -3.986 -2.124 1.203 -3.980 -2.113 1.197 812 203 -381 5
C2 -2.759 -1.829 0.629 -2.782 -1.834 0.651 -4013 76 660 53
C3 -1.696 -2.424 1.133 -1.654 -2.444 1.168 3916 -2080 2138 140
C4 -0.409 -2.151 0.592 -0.421 -2.152 0.595 -1696 188 -107 10
C5 -0.331 -1.261 -0.490 -0.314 -1.271 -0.483 1551 -984 584 20
C6 1.044 -0.943 -1.081 1.041 -0.920 -1.062 -628 1842 701 29
B7 1.543 0.264 -0.113 1.503 0.254 -0.123 -1030 -870 -899 29
C8 1.334 1.717 -0.457 1.339 1.731 -0.471 255 515 62 4
C9 0.992 2.716 0.674 0.974 2.698 0.658 90 -692 -626 10
C10 2.347 2.697 0.156 2.357 2.703 0.141 -194 890 -1011 9
C11 -1.495 -0.686 -0.944 -1.477 -0.667 -0.965 -684 1508 -1505 24
C12 -2.752 -0.951 -0.397 -2.720 -0.948 -0.407 1016 781 -1170 23
H13 -1.761 -3.109 2.019 -1.747 -3.131 1.995 -180 755 -1107 4
H14 0.452 -2.652 1.000 0.471 -2.619 0.990 187 42 1 2
H15 1.703 -1.768 -1.016 1.695 -1.790 -1.010 465 -1022 19 9
H16 0.946 -0.619 -2.112 0.932 -0.622 -2.104 -11 -27 -131 0
H17 1.901 -0.017 0.967 1.931 -0.018 0.963 376 -139 525 5
H18 1.011 2.014 -1.442 0.973 2.026 -1.447 -213 39 -64 4
H19 0.832 2.300 1.623 0.789 2.267 1.630 -281 -519 1058 18
H20 0.323 3.482 0.402 0.325 3.516 0.386 -469 787 -282 15
H21 3.101 2.269 0.744 3.135 2.274 0.754 900 -371 699 18
H22 2.644 3.531 -0.470 2.665 3.524 -0.487 83 -245 27 1
H23 -1.424 0.033 -1.795 -1.412 0.026 -1.792 -106 -669 770 3
H24 -3.642 -0.488 -0.780 -3.625 -0.493 -0.780 -144 -7 38 -1

Sum of the work: 436 meV. Energy above the relaxed shape: 433 meV

CC#C/C=C/C=C\C=C\SC

atom x y z x0 y0 z0 Fx Fy Fz work
C1 5.685 -0.959 -0.679 5.685 -0.959 -0.679 26 -17 -5 0
C2 4.431 -0.261 -0.934 4.431 -0.261 -0.934 -40 28 -16 0
C3 3.385 0.311 -1.141 3.385 0.311 -1.141 47 -25 10 0
C4 2.173 1.001 -1.406 2.173 1.001 -1.406 0 -11 3 0
C5 1.005 0.727 -0.787 1.005 0.727 -0.787 -28 50 -19 0
C6 -0.212 1.447 -1.076 -0.212 1.447 -1.076 55 -2 -18 0
C7 -1.417 1.230 -0.499 -1.417 1.230 -0.499 -6 -28 204 0
C8 -1.717 0.235 0.502 -1.717 0.235 0.502 522 416 -618 0
C9 -2.946 0.095 1.029 -2.946 0.095 1.029 593 4521 -5510 0
S10 -3.265 -0.874 2.172 -3.308 -1.006 2.329 -2042 -5813 6810 962
C11 -5.049 -1.321 1.985 -5.049 -1.321 1.985 539 608 -562 0
H12 5.888 -1.011 0.389 5.888 -1.011 0.389 0 -1 0 0
H13 5.645 -1.977 -1.066 5.645 -1.977 -1.066 5 12 6 0
H14 6.517 -0.446 -1.159 6.517 -0.446 -1.159 -16 -8 7 0
H15 2.205 1.788 -2.151 2.205 1.788 -2.151 0 8 -5 0
H16 0.988 -0.061 -0.046 0.988 -0.061 -0.046 2 -11 11 0
H17 -0.139 2.228 -1.822 -0.139 2.228 -1.822 1 -2 -25 0
H18 -2.246 1.855 -0.812 -2.246 1.855 -0.812 0 -11 3 0
H19 -0.926 -0.422 0.846 -0.926 -0.422 0.846 -36 -27 -13 0
H20 -3.764 0.726 0.695 -3.764 0.726 0.695 127 261 -364 0
H21 -5.609 -0.389 1.970 -5.609 -0.389 1.970 -141 -23 -46 0
H22 -5.169 -1.847 1.041 -5.169 -1.847 1.041 -79 5 8 0
H23 -5.422 -1.944 2.793 -5.422 -1.944 2.793 468 70 138 0

Sum of the work: 962 meV. Energy above the relaxed shape: 819 meV

C[S@](=O)CC(=C=O)c1ccccc1

atom x y z x0 y0 z0 Fx Fy Fz work
C1 0.737 -1.510 -2.054 0.805 -1.524 -1.995 2658 1025 2908 169
S2 -0.396 -2.622 -1.493 -0.322 -2.787 -1.401 -233 -4413 2600 475
O3 -1.723 -2.517 -2.109 -1.629 -2.525 -2.055 -491 1197 -283 -36
C4 -0.537 -2.076 0.351 -0.529 -2.147 0.301 -3454 -1212 -2136 83
C5 -1.131 -0.702 0.260 -1.102 -0.765 0.316 1627 -1222 1225 96
C6 -2.396 -0.526 -0.004 -2.363 -0.607 -0.073 -742 -484 -549 26
O7 -3.505 -0.367 -0.279 -3.472 -0.420 -0.343 -514 240 103 -18
C8 -0.305 0.451 0.491 -0.306 0.447 0.597 -682 2076 498 23
C9 0.770 0.378 1.456 0.841 0.383 1.393 3407 2312 -1184 164
C10 1.650 1.566 1.608 1.589 1.524 1.656 -5894 -712 -2138 143
C11 1.158 2.916 1.076 1.203 2.756 1.142 6796 -4773 5310 710
C12 0.059 2.871 0.453 0.059 2.833 0.355 -7778 2213 -8222 361
C13 -0.760 1.688 -0.086 -0.681 1.693 0.077 10537 14 7674 1042
H14 1.702 -1.546 -1.428 1.741 -1.580 -1.443 -1388 -544 -757 -12
H15 0.417 -0.548 -1.875 0.337 -0.549 -1.879 -868 2440 -358 34
H16 0.970 -1.747 -3.015 0.976 -1.739 -3.047 513 -348 -2794 45
H17 0.394 -2.301 0.776 0.436 -2.190 0.801 1337 562 734 68
H18 -1.289 -2.814 0.799 -1.187 -2.881 0.765 1041 828 -866 40
H19 1.280 -0.574 1.835 1.150 -0.557 1.830 -1461 1276 -577 107
H20 2.462 1.375 2.197 2.474 1.449 2.273 2232 255 1366 75
H21 1.834 3.682 1.431 1.786 3.642 1.348 -621 710 -756 32
H22 -0.203 3.883 -0.193 -0.252 3.781 -0.059 187 -2236 2092 250
H23 -1.592 1.696 -0.527 -1.553 1.767 -0.561 -6208 800 -3890 -27

Sum of the work: 3851 meV. Energy above the relaxed shape: 3962 meV

CC[C@@H]1C=C[C@H](C(C)(C)C)C=C1

atom x y z x0 y0 z0 Fx Fy Fz work
C1 0.147 2.750 1.043 0.109 2.741 1.216 -14688 3483 14552 1522
C2 -1.013 3.060 0.238 -1.027 3.062 0.258 -2627 1387 285 23
C3 -1.566 1.964 -0.586 -1.446 1.875 -0.627 5926 -2997 -2415 538
C4 -1.968 0.756 0.082 -1.981 0.733 0.181 -1368 -3280 3894 239
C5 -1.444 -0.542 0.008 -1.528 -0.520 0.110 -4229 2992 2036 314
C6 -0.428 -1.035 -0.854 -0.405 -0.968 -0.782 1336 1657 -1132 30
C7 0.706 -1.610 -0.048 0.722 -1.715 -0.002 2020 -3894 2610 281
C8 0.160 -2.930 0.816 0.133 -2.925 0.723 -1582 -249 -5504 277
C9 1.373 -0.713 1.083 1.385 -0.789 1.014 8121 -3600 -7676 450
C10 1.839 -2.119 -0.959 1.778 -2.226 -0.985 -6419 -11138 3953 740
C11 0.117 0.177 -1.633 0.116 0.176 -1.604 -2734 131 495 8
C12 -0.478 1.405 -1.698 -0.338 1.428 -1.530 233 -1980 3301 271
H13 -0.209 1.917 1.969 -0.166 1.932 1.891 1169 1520 -2925 151
H14 0.365 3.544 1.900 0.368 3.611 1.817 -318 -838 -2251 65
H15 0.885 2.509 0.708 1.001 2.427 0.672 14556 -5027 -7284 1181
H16 -1.983 3.424 0.691 -1.901 3.397 0.821 1241 -486 1106 129
H17 -0.782 3.989 -0.207 -0.739 3.891 -0.393 293 736 -1998 156
H18 -2.226 2.246 -1.254 -2.263 2.246 -1.261 -4085 2022 -2565 85
H19 -2.760 0.885 0.980 -2.802 0.958 0.854 1615 -258 -2194 95
H20 -2.009 -1.251 0.643 -2.005 -1.275 0.720 575 342 -360 -17
H21 -0.890 -1.782 -1.525 -0.810 -1.720 -1.475 661 43 77 30
H22 0.860 -3.647 1.142 0.934 -3.508 1.179 1281 35 1123 71
H23 -0.388 -3.683 0.005 -0.402 -3.575 0.030 919 1979 1540 120
H24 -0.634 -2.653 1.453 -0.551 -2.631 1.517 -383 144 1210 24
H25 2.215 -1.292 1.607 2.168 -1.324 1.555 -1485 627 -733 44
H26 1.873 0.107 0.542 1.837 0.072 0.523 -397 189 659 -2
H27 0.678 -0.497 1.622 0.659 -0.421 1.739 -7420 3226 6728 587
H28 2.263 -1.465 -1.402 2.321 -1.411 -1.459 5585 8280 -5452 541
H29 1.320 -2.847 -1.811 1.322 -2.837 -1.766 1284 1725 1944 54
H30 2.567 -2.821 -0.422 2.506 -2.843 -0.456 -987 1213 -563 26
H31 0.946 -0.055 -2.219 0.904 -0.045 -2.313 1245 28 -1159 28
H32 0.125 2.066 -2.208 0.099 2.186 -2.171 660 1989 -1300 87

Sum of the work: 8148 meV. Energy above the relaxed shape: 7692 meV